# Geometry of CS[C@H]1CC[C@H]2C[C@@H]3CCC[C@H]3OCC[C@]2(C[C@@H]2CSCN2)C1, C19H33NOS2 (computed, isolated molecules, Å, at the energy minimum)

56
CS[C@H]1CC[C@H]2C[C@@H]3CCC[C@H]3OCC[C@]2(C[C@@H]2CSCN2)C1 C19H33NOS2
C -4.7639 1.5422 -1.5275
S -4.7544 1.1565 0.2308
C -2.9731 1.1055 0.5432
C -2.7559 1.1322 2.0581
C -1.4156 0.4865 2.4170
C -0.3490 0.7216 1.3420
C 1.0132 0.3794 1.9701
C 2.2753 0.5525 1.1432
C 3.5706 0.4857 1.9517
C 4.6500 1.0821 1.0197
C 3.8760 1.8800 -0.0517
C 2.4304 1.9019 0.4491
O 1.4670 2.2276 -0.5321
C 1.1049 1.1993 -1.4432
C -0.3360 0.7651 -1.2403
C -0.7441 -0.0242 0.0200
C -0.1939 -1.4619 0.0401
C -0.5928 -2.3849 -1.1064
C -0.4697 -3.8636 -0.6962
S -0.2929 -4.8062 -2.2366
C -0.0880 -3.2443 -3.2166
N 0.2321 -2.1834 -2.2975
C -2.2943 -0.1210 -0.0463
H -4.3277 0.7398 -2.1188
H -5.8046 1.6639 -1.8181
H -4.2335 2.4735 -1.7191
H -2.5517 2.0093 0.0977
H -2.7939 2.1632 2.4106
H -3.5696 0.5968 2.5533
H -1.0643 0.8782 3.3729
H -1.5419 -0.5905 2.5606
H -0.3404 1.7901 1.1099
H 0.9811 -0.6424 2.3624
H 1.1131 1.0268 2.8480
H 2.3407 -0.2243 0.3782
H 3.8072 -0.5257 2.2800
H 3.4609 1.0996 2.8490
H 5.3406 1.7135 1.5752
H 5.2433 0.2933 0.5600
H 3.9011 1.3648 -1.0139
H 4.2655 2.8833 -0.2103
H 2.3196 2.6846 1.2069
H 1.7942 0.3546 -1.3936
H 1.1943 1.6166 -2.4482
H -0.6146 0.1711 -2.1130
H -0.9361 1.6792 -1.2693
H -0.5336 -1.9256 0.9712
H 0.8973 -1.4670 0.0882
H -1.6274 -2.2101 -1.4096
H -1.3503 -4.1981 -0.1511
H 0.4111 -4.0114 -0.0702
H -1.0293 -3.0275 -3.7164
H 0.6957 -3.3818 -3.9553
H 1.2067 -2.2707 -2.0248
H -2.6522 -0.9979 0.5021
H -2.5970 -0.2575 -1.0853

Rotational constants (GHz): 0.207, 0.180, 0.117